**Electron affinities of radicals, calculated (gas phase, 298.15 K, from a machine-learned potential, ±0.5 kcal/mol)**

{"radical": "N#Cc1ccnc(C([NH])=O)n1", "anion": "N#Cc1ccnc(C([NH-])=O)n1", "electron_affinity_kcal_per_mol": 76.2}
{"radical": "N#Cc1ccnc(C([O])=O)n1", "anion": "N#Cc1ccnc(C(=O)[O-])n1", "electron_affinity_kcal_per_mol": 89.9}